Effects of one substituent, calculated (gas phase, 298.15 K, ±0.5 kcal/mol):

**Bond dissociation enthalpy**

substituent: molecule, product, bond dissociation enthalpy (kcal/mol)
- acetoxy: CSCC(O)COC(C)=O, CSCC([O])COC(C)=O + [H], 107.2
- methoxy: COCC(O)CSC, COCC([O])CSC + [H], 106.8
- bromo: CSCC(O)CBr, CSCC([O])CBr + [H], 108.6
- fluoro: CSCC(O)CF, CSCC([O])CF + [H], 108.4
- ethyl: CCCC(O)CSC, CCCC([O])CSC + [H], 107.5
- dimethylamino: CSCC(O)CN(C)C, CSCC([O])CN(C)C + [H], 104.6
- cyclopropyl: CSCC(O)CC1CC1, CSCC([O])CC1CC1 + [H], 107.6
- aminomethyl: CSCC(O)CCN, CSCC([O])CCN + [H], 109.0

**Deprotonation enthalpy**

substituent: molecule, product, deprotonation enthalpy (kcal/mol)
- mercapto: Sc1ccc(-c2ccc(Cl)cc2)[nH]1, Sc1ccc(-c2ccc(Cl)cc2)[n-]1, 338.5
- H: Clc1ccc(-c2ccc[nH]2)cc1, Clc1ccc(-c2ccc[n-]2)cc1, 344.6
- tert-butyl: CC(C)(C)c1ccc(-c2ccc(Cl)cc2)[nH]1, CC(C)(C)c1ccc(-c2ccc(Cl)cc2)[n-]1, 342.5
- isopropyl: CC(C)c1ccc(-c2ccc(Cl)cc2)[nH]1, CC(C)c1ccc(-c2ccc(Cl)cc2)[n-]1, 343.3
- methylsulfinyl: CS(=O)c1ccc(-c2ccc(Cl)cc2)[nH]1, CS(=O)c1ccc(-c2ccc(Cl)cc2)[n-]1, 332.8
- 2-hydroxyethyl: OCCc1ccc(-c2ccc(Cl)cc2)[nH]1, OCCc1ccc(-c2ccc(Cl)cc2)[n-]1, 336.7